Computed electron affinities of radicals (isolated molecules, 298.15 K, ±2 kJ/mol)

radical: anion, electron affinity (kJ/mol)
- CSC[N]S(=O)(=O)CNC(C)=O: CSC[N-]S(=O)(=O)CNC(C)=O, 349.8
- CSCNS(=O)(=O)[CH]NC(C)=O: CSCNS(=O)(=O)[CH-]NC(C)=O, 212.0
- CSCNS(=O)(=O)C[N]C(C)=O: CSCNS(=O)(=O)C[N-]C(C)=O, 366.4
- [CH2]C(=O)NCS(=O)(=O)NCSC: [CH2-]C(=O)NCS(=O)(=O)NCSC, 255.1
- CSC[N]S(=O)(=O)CO: CSC[N-]S(=O)(=O)CO, 335.2
- CSCNS(=O)(=O)[CH]O: CSCNS(=O)(=O)[CH-]O, 176.4
- CSCNS(=O)(=O)C[O]: CSCNS(=O)(=O)C[O-], 329.7
- CSC[N]S(=O)(=O)CS: CSC[N-]S(=O)(=O)CS, 334.9
- CSCNS(=O)(=O)[CH]S: CSCNS(=O)(=O)[CH-]S, 228.4
- CSCNS(=O)(=O)C[S]: CSCNS(=O)(=O)C[S-], 301.9
- CSC[N]S(=O)(=O)Cc1ccccc1: CSC[N-]S(=O)(=O)Cc1ccccc1, 317.1
- CSCNS(=O)(=O)[CH]c1ccccc1: CSCNS(=O)(=O)[CH-]c1ccccc1, 222.5
- CS[CH]S(=O)(=O)NCBr: CS[CH-]S(=O)(=O)NCBr, 251.8
- CS[CH]S(=O)(=O)NCC(C)(C)C: CS[CH-]S(=O)(=O)NCC(C)(C)C, 216.3
- CSCS(=O)(=O)[N]CC(C)(C)C: CSCS(=O)(=O)[N-]CC(C)(C)C, 306.6